Relaxed molecules, calculated positions (bohr). Atoms in the order of the SMILES, hydrogens last

atom,x (bohr),y (bohr),z (bohr)
C1,1.746,4.591,6.473
O2,2.861,4.440,4.050
C3,1.075,4.843,2.117
C4,-1.015,2.857,1.995
O5,-3.236,3.521,2.021
N6,-0.344,0.394,1.874
C7,2.230,-0.535,1.638
C8,-2.365,-1.474,1.889
C9,-3.688,-1.728,-0.674
C10,-1.873,-2.335,-2.768
C11,-0.864,-0.413,-4.263
C12,0.931,-0.944,-6.109
C13,1.742,-3.414,-6.487
C14,0.738,-5.350,-5.018
C15,-1.055,-4.809,-3.176
H16,0.337,3.103,6.749
H17,0.832,6.421,6.753
H18,3.254,4.360,7.842
H19,0.106,6.647,2.361
H20,2.119,4.882,0.341
H21,2.326,-1.890,0.091
H22,2.832,-1.460,3.380
H23,3.526,1.003,1.258
H24,-3.751,-0.920,3.306
H25,-1.525,-3.273,2.443
H26,-4.661,0.044,-1.062
H27,-5.115,-3.209,-0.511
H28,-1.502,1.510,-3.975
H29,1.688,0.568,-7.254
H30,3.130,-3.830,-7.927
H31,1.346,-7.279,-5.313
H32,-1.830,-6.322,-2.037

Bonds of each atom but hydrogen, with their lengths:
C1: O2 2.672, H16 2.068, H17 2.065, H18 2.050
O2: C1 2.672, C3 2.662
C3: O2 2.662, C4 2.886, H19 2.062, H20 2.060
C4: C3 2.886, O5 2.318, N6 2.556
O5: C4 2.318
N6: C4 2.556, C7 2.747, C8 2.752
C7: N6 2.747, H21 2.059, H22 2.062, H23 2.047
C8: N6 2.752, C9 2.895, H24 2.058, H25 2.061
C9: C8 2.895, C10 2.837, H26 2.058, H27 2.063
C10: C9 2.837, C11 2.636, C15 2.637
C11: C10 2.636, C12 2.629, H28 2.046
C12: C11 2.629, C13 2.627, H29 2.042
C13: C12 2.627, C14 2.629, H30 2.043
C14: C13 2.629, C15 2.627, H31 2.044
C15: C10 2.637, C14 2.627, H32 2.046

Double bond: C4=O5
Aromatic bonds: C10:C11, C10:C15, C11:C12, C12:C13, C13:C14, C14:C15

SMILES: COCC(=O)N(C)CCc1ccccc1

atom,x (bohr),y (bohr),z (bohr)
O1,2.817,3.735,5.751
S2,2.043,3.265,3.257
O3,3.533,3.891,1.119
O4,-0.635,4.518,2.885
O5,1.366,0.359,3.194
C6,0.390,-0.632,0.938
C7,-2.188,-1.056,0.800
C8,-3.186,-2.145,-1.373
C9,-1.558,-2.762,-3.322
F10,-2.513,-3.813,-5.419
C11,1.021,-2.344,-3.191
C12,2.016,-1.259,-1.018
H13,-0.766,5.076,1.153
H14,-3.380,-0.553,2.379
H15,-5.182,-2.522,-1.557
H16,2.213,-2.865,-4.761
H17,4.014,-0.891,-0.834

Bonds of each atom but hydrogen, with their lengths:
O1: S2 2.653
S2: O1 2.653, O3 2.680, O4 2.980, O5 2.984
O3: S2 2.680
O4: S2 2.980, H13 1.824
O5: S2 2.984, C6 2.650
C6: O5 2.650, C7 2.616, C12 2.620
C7: C6 2.616, C8 2.628, H14 2.041
C8: C7 2.628, C9 2.613, H15 2.040
C9: C8 2.613, F10 2.533, C11 2.616
F10: C9 2.533
C11: C9 2.616, C12 2.625, H16 2.039
C12: C6 2.620, C11 2.625, H17 2.040

Double bonds: O1=S2, S2=O3
Aromatic bonds: C6:C7, C6:C12, C7:C8, C8:C9, C9:C11, C11:C12

SMILES: O=S(=O)(O)Oc1ccc(F)cc1

atom,x (bohr),y (bohr),z (bohr)
C1,-0.912,2.758,6.875
C2,-2.369,1.718,4.678
O3,-4.594,2.185,4.358
C4,-0.912,0.071,2.843
C5,-2.598,-1.634,1.225
O6,-4.358,-0.221,-0.175
C7,-3.918,-3.440,2.928
N8,-4.878,-4.863,4.280
C9,-1.052,-3.209,-0.665
C10,0.626,-1.638,-2.335
C11,3.229,-1.594,-1.928
C12,4.808,-0.127,-3.424
C13,3.772,1.325,-5.364
C14,5.385,2.854,-6.914
N15,6.692,4.091,-8.160
C16,1.168,1.290,-5.799
C17,-0.387,-0.185,-4.293
H18,-0.493,1.216,8.177
H19,-2.013,4.193,7.839
H20,0.889,3.529,6.240
H21,0.136,1.332,1.583
H22,0.479,-1.051,3.872
H23,-5.211,0.861,1.031
H24,-2.411,-4.267,-1.795
H25,0.081,-4.570,0.389
H26,4.036,-2.731,-0.432
H27,6.823,-0.104,-3.104
H28,0.386,2.414,-7.313
H29,-2.401,-0.201,-4.614

Bonds of each atom but hydrogen, with their lengths:
C1: C2 2.834, H18 2.061, H19 2.050, H20 2.059
C2: C1 2.834, O3 2.296, C4 2.864
O3: C2 2.296
C4: C2 2.864, C5 2.893, H21 2.068, H22 2.062
C5: C4 2.893, O6 2.656, C7 2.811, C9 2.906
O6: C5 2.656, H23 1.831
C7: C5 2.811, N8 2.185
N8: C7 2.185
C9: C5 2.906, C10 2.841, H24 2.060, H25 2.061
C10: C9 2.841, C11 2.635, C17 2.640
C11: C10 2.635, C12 2.624, H26 2.045
C12: C11 2.624, C13 2.635, H27 2.040
C13: C12 2.635, C14 2.710, C16 2.640
C14: C13 2.710, N15 2.189
N15: C14 2.189
C16: C13 2.640, C17 2.619, H28 2.041
C17: C10 2.640, C16 2.619, H29 2.039

Double bond: C2=O3
Triple bonds: C7#N8, C14#N15
Aromatic bonds: C10:C11, C10:C17, C11:C12, C12:C13, C13:C16, C16:C17

SMILES: CC(=O)C[C@](O)(C#N)Cc1ccc(C#N)cc1

atom,x (bohr),y (bohr),z (bohr)
C1,7.283,2.401,-2.786
N2,4.987,2.814,-1.342
C3,4.775,0.937,0.648
C4,2.804,2.721,-3.016
C5,0.425,3.541,-1.697
C6,-1.625,2.164,-1.601
C7,-3.651,0.732,-1.518
C8,-4.223,-1.099,0.493
C9,-6.358,-2.633,0.277
C10,-6.943,-4.392,2.141
C11,-5.398,-4.638,4.250
C12,-3.266,-3.109,4.485
C13,-2.685,-1.357,2.627
H14,7.465,3.849,-4.236
H15,7.308,0.537,-3.713
H16,8.913,2.518,-1.537
H17,4.626,-0.996,-0.111
H18,6.434,1.038,1.861
H19,3.108,1.310,1.790
H20,3.173,4.014,-4.582
H21,2.530,0.821,-3.821
H22,0.456,5.389,-0.810
H23,-5.020,0.889,-3.037
H24,-7.564,-2.444,-1.363
H25,-8.604,-5.564,1.944
H26,-5.851,-6.001,5.702
H27,-2.062,-3.283,6.126
H28,-1.036,-0.162,2.818

Bonds of each atom but hydrogen, with their lengths:
C1: N2 2.744, H14 2.057, H15 2.082, H16 2.057
N2: C1 2.744, C3 2.744, C4 2.753
C3: N2 2.744, H17 2.082, H18 2.058, H19 2.055
C4: N2 2.753, C5 2.841, H20 2.064, H21 2.082
C5: C4 2.841, C6 2.471, H22 2.050
C6: C5 2.471, C7 2.482
C7: C6 2.482, C8 2.779, H23 2.051
C8: C7 2.779, C9 2.638, C13 2.643
C9: C8 2.638, C10 2.629, H24 2.044
C10: C9 2.629, C11 2.626, H25 2.042
C11: C10 2.626, C12 2.634, H26 2.042
C12: C11 2.634, C13 2.619, H27 2.043
C13: C8 2.643, C12 2.619, H28 2.045

Double bonds: C5=C6, C6=C7
Aromatic bonds: C8:C9, C8:C13, C9:C10, C10:C11, C11:C12, C12:C13

SMILES: CN(C)CC=C=Cc1ccccc1

atom,x (bohr),y (bohr),z (bohr)
F1,8.572,3.376,-3.235
C2,6.656,2.729,-1.699
C3,5.855,0.240,-1.660
C4,3.871,-0.410,-0.069
C5,2.705,1.393,1.466
C6,0.613,0.631,3.188
C7,-1.605,2.322,3.645
C8,-1.969,-0.080,2.141
C9,-2.448,0.136,-0.590
C10,-3.862,-1.408,-2.006
C11,-5.212,-3.670,-1.113
C12,-5.787,-5.738,-2.862
O13,-7.715,-4.011,-2.126
C14,3.570,3.879,1.369
C15,5.551,4.570,-0.215
H16,6.766,-1.137,-2.860
H17,3.201,-2.340,-0.030
H18,1.200,-0.505,4.786
H19,-2.402,2.410,5.519
H20,-1.692,4.064,2.582
H21,-2.902,-1.610,3.118
H22,-1.545,1.723,-1.523
H23,-4.088,-1.000,-3.999
H24,-5.078,-4.136,0.874
H25,-5.999,-7.641,-2.140
H26,-5.184,-5.577,-4.813
H27,2.689,5.294,2.550
H28,6.236,6.491,-0.304

Bonds of each atom but hydrogen, with their lengths:
F1: C2 2.539
C2: F1 2.539, C3 2.615, C15 2.610
C3: C2 2.615, C4 2.625, H16 2.041
C4: C3 2.625, C5 2.639, H17 2.043
C5: C4 2.639, C6 2.815, C14 2.634
C6: C5 2.815, C7 2.826, C8 2.875, H18 2.047
C7: C6 2.826, C8 2.857, H19 2.038, H20 2.043
C8: C6 2.875, C7 2.857, C9 2.781, H21 2.041
C9: C8 2.781, C10 2.528, H22 2.050
C10: C9 2.528, C11 2.781, H23 2.047
C11: C10 2.781, C12 2.769, O13 2.722, H24 2.045
C12: C11 2.769, O13 2.691, H25 2.046, H26 2.048
O13: C11 2.722, C12 2.691
C14: C5 2.634, C15 2.629, H27 2.043
C15: C2 2.610, C14 2.629, H28 2.041

Double bond: C9=C10
Aromatic bonds: C2:C3, C2:C15, C3:C4, C4:C5, C5:C14, C14:C15

C9=C10 Z: C8 and C11 on the same side

SMILES: Fc1ccc([C@H]2C[C@H]2/C=C\[C@@H]2CO2)cc1

atom,x (bohr),y (bohr),z (bohr)
C1,-0.132,-0.045,5.518
C2,-0.954,-0.198,2.757
C3,-1.519,-2.937,2.044
C4,1.024,1.070,1.052
C5,3.348,-0.542,0.522
O6,4.454,-1.935,1.943
N7,4.091,-0.043,-1.938
C8,2.503,1.540,-3.258
O9,2.893,2.339,-5.357
C10,0.214,2.050,-1.584
C11,-2.109,0.823,-2.705
C12,-2.550,0.650,-5.425
O13,-1.745,-1.516,-3.999
H14,0.139,1.911,6.113
H15,-1.561,-0.890,6.736
H16,1.636,-1.060,5.794
H17,-2.691,0.908,2.560
H18,-3.082,-3.639,3.186
H19,-2.022,-3.166,0.063
H20,0.122,-4.119,2.428
H21,1.770,2.696,2.089
H22,5.680,-0.767,-2.698
H23,-0.119,4.083,-1.543
H24,-3.756,0.847,-1.486
H25,-4.481,0.549,-6.095
H26,-1.152,1.389,-6.716

Bonds of each atom but hydrogen, with their lengths:
C1: C2 2.885, H14 2.062, H15 2.059, H16 2.057
C2: C1 2.885, C3 2.886, C4 2.903, H17 2.069
C3: C2 2.886, H18 2.059, H19 2.057, H20 2.059
C4: C2 2.903, C5 2.878, C10 2.927, H21 2.068
C5: C4 2.878, O6 2.277, N7 2.618
O6: C5 2.277
N7: C5 2.618, C8 2.602, H22 1.904
C8: N7 2.602, O9 2.280, C10 2.881
O9: C8 2.280
C10: C4 2.927, C8 2.881, C11 2.856, H23 2.060
C11: C10 2.856, C12 2.761, O13 2.698, H24 2.049
C12: C11 2.761, O13 2.715, H25 2.046, H26 2.041
O13: C11 2.698, C12 2.715

Double bonds: C5=O6, C8=O9

SMILES: CC(C)[C@H]1C(=O)NC(=O)[C@H]1[C@H]1CO1

atom,x (bohr),y (bohr),z (bohr)
C1,2.211,2.076,-2.235
O2,1.406,1.224,0.186
C3,-0.320,-0.811,0.125
C4,-3.040,0.056,0.001
F5,-3.489,1.165,-2.330
C6,0.057,-2.398,2.512
O7,-1.314,-4.122,3.040
O8,2.025,-1.713,3.926
H9,3.005,0.509,-3.319
H10,0.650,2.913,-3.279
H11,3.664,3.481,-1.904
H12,0.073,-2.038,-1.494
H13,-3.406,1.467,1.453
H14,-4.302,-1.551,0.221
H15,2.779,-0.262,3.095

Bonds of each atom but hydrogen, with their lengths:
C1: O2 2.690, H9 2.064, H10 2.056, H11 2.048
O2: C1 2.690, C3 2.669
C3: O2 2.669, C4 2.858, C6 2.891, H12 2.069
C4: C3 2.858, F5 2.620, H13 2.057, H14 2.055
F5: C4 2.620
C6: C3 2.891, O7 2.265, O8 2.518
O7: C6 2.265
O8: C6 2.518, H15 1.834

Double bond: C6=O7

C3 [C@H]: H12, C4, C6 anticlockwise seen from O2

SMILES: CO[C@H](CF)C(=O)O

atom,x (bohr),y (bohr),z (bohr)
F1,-4.545,1.286,7.855
C2,-3.979,-0.303,5.972
F3,-5.076,-2.497,6.444
F4,-5.015,0.671,3.879
O5,-1.492,-0.683,5.742
C6,-0.032,1.499,4.990
N7,0.770,1.535,2.420
C8,0.140,-0.237,0.924
C9,0.947,-0.269,-1.731
C10,2.486,1.626,-2.734
C11,3.210,1.529,-5.248
C12,2.403,-0.453,-6.786
C13,0.872,-2.344,-5.799
C14,0.149,-2.248,-3.274
H15,-1.111,3.208,5.376
H16,1.632,1.470,6.193
H17,-1.027,-1.821,1.539
H18,3.093,3.149,-1.517
H19,4.403,2.995,-6.021
H20,2.972,-0.519,-8.746
H21,0.244,-3.880,-6.987
H22,-1.046,-3.715,-2.493

Bonds of each atom but hydrogen, with their lengths:
F1: C2 2.528
C2: F1 2.528, F3 2.498, F4 2.530, O5 2.526
F3: C2 2.498
F4: C2 2.530
O5: C2 2.526, C6 2.731
C6: O5 2.731, N7 2.692, H15 2.058, H16 2.054
N7: C6 2.692, C8 2.403
C8: N7 2.403, C9 2.775, H17 2.061
C9: C8 2.775, C10 2.639, C14 2.633
C10: C9 2.639, C11 2.618, H18 2.042
C11: C10 2.618, C12 2.635, H19 2.042
C12: C11 2.635, C13 2.626, H20 2.042
C13: C12 2.626, C14 2.628, H21 2.041
C14: C9 2.633, C13 2.628, H22 2.047

Double bond: N7=C8
Aromatic bonds: C9:C10, C9:C14, C10:C11, C11:C12, C12:C13, C13:C14

N7=C8 E: C6 and C9 on opposite sides

SMILES: FC(F)(F)OC/N=C/c1ccccc1